Calculated tautomeric equilibria (isolated molecules, 298.15 K, ±0.3 to 1 kcal/mol)

tautomer A                                tautomer B                                    ΔH (A to B) (kcal/mol)  ΔG (A to B) (kcal/mol)
COc1ncc(NS(=O)(=O)c2ccnnc2C(C)(C)C#N)nn1  COc1ncc(=NS(=O)(=O)c2ccnnc2C(C)(C)C#N)[nH]n1  1.9                     2.2
COc1ncc(Oc2cc(N(C)C)cc(Cl)c2C)[nH]1       COc1nc(Oc2cc(N(C)C)cc(Cl)c2C)c[nH]1           -2.2                    -1.8
COc1ncccc1C(=O)N[Si](C)(C)C               COc1ncccc1C(O)=N[Si](C)(C)C                   16.1                    16.0
COc1ncn[nH]1                              COc1nnc[nH]1                                  6.5                     6.5
COc1ncn[nH]1                              COc1nc[nH]n1                                  1.3                     1.5
COc1ncncc1C(=O)Nc1ccccc1C(F)(F)F          COc1ncncc1C(O)=Nc1ccccc1C(F)(F)F              13.4                    13.2
COc1ncncc1NC(=O)c1cc(C(N)=O)ncc1C(C)=O    COc1ncncc1N=C(O)c1cc(C(=N)O)ncc1C(C)=O        24.3                    24.6
COc1ncncc1NC(=O)c1cc(C(N)=O)ncc1C(C)=O    C=C(O)c1cnc(C(N)=O)cc1C(=O)Nc1cncnc1OC        8.4                     9.2
COc1ncncc1NC(=O)c1cc(C(N)=O)ncc1C(C)=O    COc1ncncc1N=C(O)c1cc(C(N)=O)ncc1C(C)=O        11.0                    11.3
COc1ncncc1NC(=O)c1cc(C(N)=O)ncc1C(C)=O    COc1ncncc1NC(=O)c1cc(C(=N)O)ncc1C(C)=O        13.9                    13.9